## Torsional profiles of CC(C)(C)/C=C/C=O (calculated, isolated molecules, the rest relaxed at each angle, atoms numbered as in the SMILES, hydrogens last, from a machine-learned potential, ±0.1 kcal/mol)

{"c1_c2_c5_c6_angle_degrees": 0, "torsional_energy_kcal_per_mol": 0.0}
{"c1_c2_c5_c6_angle_degrees": 60, "torsional_energy_kcal_per_mol": 2.0}
{"c1_c2_c5_c6_angle_degrees": 120, "torsional_energy_kcal_per_mol": 0.0}
{"c1_c2_c5_c6_angle_degrees": 180, "torsional_energy_kcal_per_mol": 2.0}
{"c1_c2_c5_c6_angle_degrees": 240, "torsional_energy_kcal_per_mol": 0.0}
{"c1_c2_c5_c6_angle_degrees": 300, "torsional_energy_kcal_per_mol": 2.0}